A relaxed molecule: calculated positions (Å); atoms in no particular order

27
C9H15NOS
H -0.689 2.145 -1.101
H -1.038 4.077 0.130
H 0.644 -2.208 -3.793
N 2.858 -0.336 0.996
C -0.846 0.481 1.196
H -1.197 -0.443 1.661
H 0.895 1.157 0.126
C -1.556 2.286 -0.450
C -1.919 0.987 0.237
H -0.709 1.211 1.995
H 2.868 -1.062 0.289
O -1.271 3.252 0.557
H -2.391 2.615 -1.074
C 1.528 -0.235 1.587
H 3.537 -0.602 1.697
H -2.848 1.137 0.792
H -0.426 -2.525 0.401
S 0.909 -0.406 -2.167
C -0.055 -2.074 -0.508
H -2.118 0.238 -0.532
C 0.495 -1.959 -2.757
H 1.171 -1.172 2.034
H -0.327 -3.766 -1.913
C 0.513 0.223 0.542
C 0.409 -0.787 -0.568
C -0.006 -2.747 -1.760
H 1.566 0.512 2.381

Bonds of each atom but hydrogen, with their lengths:
N4: H11 1.013, C14 1.459, H15 1.012
C5: H6 1.092, C9 1.525, H10 1.091, C24 1.530
C8: H1 1.093, C9 1.514, O12 1.424, H13 1.093
C9: C5 1.525, C8 1.514, H16 1.093, H20 1.092
O12: H2 0.958, C8 1.424
C14: N4 1.459, H22 1.098, C24 1.527, H27 1.091
S18: C21 1.712, C25 1.718
C19: H17 1.080, C25 1.369, C26 1.422
C21: H3 1.076, S18 1.712, C26 1.366
C24: C5 1.530, H7 1.091, C14 1.527, C25 1.504
C25: S18 1.718, C19 1.369, C24 1.504
C26: C19 1.422, C21 1.366, H23 1.079

Aromatic bonds: S18:C21, S18:C25, C19:C25, C19:C26, C21:C26

SMILES: NC[C@H](CCCO)c1cccs1

Atoms in the order of the SMILES: N4, C14, C24, C5, C9, C8, O12, C25, C19, C26, C21, S18